## Computed conformers (gas phase, atoms numbered as in the SMILES, hydrogens last, ±0.4 kJ/mol)

### NNc1[nH]cnc1[N+](=O)[O-]

| conformer | shape | ΔE (kJ/mol) |
| --- | --- | --- |
| 1 | H11-N1-N2-C3 144°; N1-N2-C3-N4 -26°; N6-C7-N8-O9 179°; hydrogen bond N2-H···O9 2.12 Å | 0.0 |
| 2 | H11-N1-N2-C3 -85°; N1-N2-C3-N4 30°; N6-C7-N8-O9 -1°; hydrogen bond N2-H···O10 2.12 Å | 16.4 |

### CCc1c[nH]cc1[C@@](C)(CSC)[C@@H](NO)[C@H](Cl)[C@@H]1CCSC1

| conformer | shape | ΔE (kJ/mol) |
| --- | --- | --- |
| 1 | C1-C2-C3-C4 -4°; C6-C7-C8-C9 -170°; C7-C8-C10-S11 -67°; C8-C10-S11-C12 84°; C7-C8-C13-N14 -55° | 0.0 |
| 2 | C1-C2-C3-C4 -14°; C6-C7-C8-C9 -130°; C7-C8-C10-S11 -165°; C8-C10-S11-C12 100°; C7-C8-C13-N14 -174° | 1.0 |
| 3 | C1-C2-C3-C4 89°; C6-C7-C8-C9 -175°; C7-C8-C10-S11 -54°; C8-C10-S11-C12 -158°; C7-C8-C13-N14 56° | 3.4 |
| 4 | C1-C2-C3-C4 -91°; C6-C7-C8-C9 -179°; C7-C8-C10-S11 68°; C8-C10-S11-C12 -108°; C7-C8-C13-N14 69° | 5.3 |
| 5 | C1-C2-C3-C4 9°; C6-C7-C8-C9 18°; C7-C8-C10-S11 -52°; C8-C10-S11-C12 -106°; C7-C8-C13-N14 62° | 6.7 |

### N#C[C@@H]1CN(Br)CCO1

| conformer | shape | ΔE (kJ/mol) |
| --- | --- | --- |
| 1 | C2 on C3 equatorial; Br6 on N5 axial | 0.0 |
| 2 | C2 on C3 axial; Br6 on N5 axial | 6.4 |
| 3 | differs in other angles | 31.1 |

### CS(=O)(=O)CC(=O)OP(=O)(O)O

| conformer | shape | ΔE (kJ/mol) |
| --- | --- | --- |
| 1 | C1-S2-C5-C6 -87°; S2-C5-C6-O7 -122°; C5-C6-O8-P9 -146°; C6-O8-P9-O10 176°; O8-P9-O11-H18 53°; hydrogen bond O11-H···O7 2.21 Å; hydrogen bond O12-H···O4 1.91 Å | 0.0 |
| 2 | C1-S2-C5-C6 75°; S2-C5-C6-O7 -85°; C5-C6-O8-P9 -147°; C6-O8-P9-O10 -180°; O8-P9-O11-H18 43°; hydrogen bond O11-H···O3 1.97 Å; hydrogen bond O12-H···O7 2.10 Å | 1.7 |
| 3 | C1-S2-C5-C6 141°; S2-C5-C6-O7 101°; C5-C6-O8-P9 9°; C6-O8-P9-O10 -30°; O8-P9-O11-H18 -64°; hydrogen bond O11-H···O3 1.84 Å | 4.0 |
| 4 | C1-S2-C5-C6 -72°; S2-C5-C6-O7 83°; C5-C6-O8-P9 146°; C6-O8-P9-O10 72°; O8-P9-O11-H18 -118°; hydrogen bond O12-H···O3 1.86 Å | 9.7 |
| 5 | C1-S2-C5-C6 72°; S2-C5-C6-O7 -72°; C5-C6-O8-P9 173°; C6-O8-P9-O10 -79°; O8-P9-O11-H18 -59°; hydrogen bond O11-H···O7 2.07 Å | 10.6 |

### c1nc(C[C@@H]2CCC[C@@H]3CCCC[C@H]3S2)c[nH]1

| conformer | shape | ΔE (kJ/mol) |
| --- | --- | --- |
| 1 | N2-C3-C4-C5 -57°; C3-C4-C5-C6 -57°; C8 on C9 equatorial; S15 on C14 equatorial | 0.0 |
| 2 | N2-C3-C4-C5 73°; C3-C4-C5-C6 -164°; C8 on C9 equatorial; S15 on C14 equatorial | 0.3 |
| 3 | N2-C3-C4-C5 -58°; C3-C4-C5-C6 -68°; C8 on C9 equatorial; S15 on C14 equatorial | 4.0 |
| 4 | N2-C3-C4-C5 171°; C3-C4-C5-C6 -163°; C8 on C9 equatorial; S15 on C14 equatorial | 5.1 |

### c1nc(C[C@@H]2CCC[C@H]3CCCC[C@@H]3S2)c[nH]1

| conformer | shape | ΔE (kJ/mol) |
| --- | --- | --- |
| 1 | N2-C3-C4-C5 58°; C3-C4-C5-C6 -163°; C8 on C9 equatorial; S15 on C14 equatorial | 0.0 |
| 2 | N2-C3-C4-C5 61°; C3-C4-C5-C6 -164°; C8 on C9 equatorial; S15 on C14 equatorial | 0.1 |
| 3 | N2-C3-C4-C5 -87°; C3-C4-C5-C6 68°; C8 on C9 equatorial; S15 on C14 equatorial | 2.0 |
| 4 | N2-C3-C4-C5 64°; C3-C4-C5-C6 -169°; C8 on C9 equatorial; S15 on C14 equatorial | 3.9 |
| 5 | N2-C3-C4-C5 86°; C3-C4-C5-C6 -59°; C8 on C9 equatorial; S15 on C14 equatorial | 5.7 |